**Enthalpies of isomers (calculated, isolated molecules, 298.15 K, ±0.2 kcal/mol)**

**C5H8N2O4**

isomer	ΔH relative to the lowest isomer listed (kcal/mol)
COC(=O)C/C=N/C[N+](=O)[O-]	0.0
COC(=O)C/C=N\C[N+](=O)[O-]	3.6

**C10H16O2**

isomer	ΔH relative to the lowest isomer listed (kcal/mol)
C=CO[C@H](/C=C/C(=C)C)CCO	0.0
C=CO[C@H](/C=C\C(=C)C)CCO	3.5